Isomers (computed, gas phase, 298.15 K)

C9H7F2NO (±1 kJ/mol):

isomer	enthalpy above the lowest of these (kJ/mol)
O=C(CF)/N=C\c1ccc(F)cc1	13
O=C(CF)/N=C/c1ccc(F)cc1	0

C9H5N7OS (±3 kJ/mol):

isomer	enthalpy above the lowest of these (kJ/mol)
O=C(Nc1cnns1)c1nccc2nncnc12	69
O=C(Nc1nnsn1)c1nncc2ncccc12	0

C10H10N2O2 (±1 kJ/mol):

isomer	enthalpy above the lowest of these (kJ/mol)
O=C(O)C/C=C\C=N/c1ccncc1	18
O=C(O)C/C=C/C=N\c1ccncc1	9
O=C(O)C/C=C\C=N\c1ccncc1	5
O=C(O)C/C=C/C=N/c1ccncc1	0

C12H13N (±2 kJ/mol):

isomer	enthalpy above the lowest of these (kJ/mol)
C#CC/C(Cc1ccccc1)=N/C	204
C#CCC/C(=N\C)c1ccccc1	202
C#CN1CC[C@H](c2ccccc2)C1	197
C#C/C(CCc1ccccc1)=N\C	196
CC#CC/C(=N\C)c1ccccc1	187
C#C[C@H]1CCN(c2ccccc2)C1	173
N#C[C@H](CC1CC1)c1ccccc1	82
N#C[C@H](Cc1ccccc1)C1CC1	79
C=CC[C@H](C#N)Cc1ccccc1	53
C=C(C)C[C@H](C#N)c1ccccc1	48
c1ccc2c(C3CCC3)c[nH]c2c1	39
CN(C)c1cccc2ccccc12	0

C13H20N4O3S (±1.3 kJ/mol):

isomer	enthalpy above the lowest of these (kJ/mol)
CS(=O)(=O)[C@H]1CCCO[C@@H](/C=N\c2cc(NN)ccn2)C1	7
CS(=O)(=O)[C@H]1CCCO[C@H](/C=N\c2cc(NN)ccn2)C1	5
CS(=O)(=O)[C@H]1CCCO[C@@H](/C=N/c2cc(NN)ccn2)C1	0
CS(=O)(=O)[C@H]1CCCO[C@H](/C=N/c2cc(NN)ccn2)C1	0

C14H18FO3PS (±1.3 kJ/mol):

isomer	enthalpy above the lowest of these (kJ/mol)
CP(C)[C@]1(SCc2cccc(C=O)c2)CCO[C@@H](F)O1	9
CP(C)[C@]1(SCc2cccc(C=O)c2)CCO[C@H](F)O1	0

C12H18 (±0.9 kJ/mol):

isomer	enthalpy above the lowest of these (kJ/mol)
C=CC1(C=C)CC[C@H]2CC[C@@H]2C1	22
C=CC1(C=C)CC[C@H]2CC[C@H]2C1	0

C3H2F2N2S (±1.5 kJ/mol):

isomer	enthalpy above the lowest of these (kJ/mol)
FC(F)c1cnns1	88
FC(F)c1csnn1	77
FC(F)c1nncs1	64
FCc1nc(F)ns1	10
FC(F)c1ncns1	1
FC(F)c1ncsn1	0